Calculated conformers (isolated molecules, atoms numbered as in the SMILES, hydrogens last, ±0.1 kcal/mol)

**C[C@@]1(COC(=O)NC(N)=O)C[C@H]2CCCCC[C@@H]2S1**

conformer  shape                                                                                                                  relative energy (kcal/mol)
1          C1-C2-C3-O4 60°; C2-C3-O4-C5 103°; C3-O4-C5-O6 1°; O4-C5-N7-C8 -179°; C5-N7-C8-N9 -2°; hydrogen bond N9-H···O6 1.95 Å  0.00
2          C1-C2-C3-O4 60°; C2-C3-O4-C5 104°; C3-O4-C5-O6 1°; O4-C5-N7-C8 -179°; C5-N7-C8-N9 -2°; hydrogen bond N9-H···O6 1.95 Å  0.37
3          C1-C2-C3-O4 61°; C2-C3-O4-C5 177°; C3-O4-C5-O6 0°; O4-C5-N7-C8 -179°; C5-N7-C8-N9 -1°; hydrogen bond N9-H···O6 1.96 Å  1.04
4          C1-C2-C3-O4 -61°; C2-C3-O4-C5 104°; C3-O4-C5-O6 3°; O4-C5-N7-C8 -180°; C5-N7-C8-N9 1°; hydrogen bond N9-H···O6 1.95 Å  2.58

**C[C@@]1(COC(=O)NC(N)=O)C[C@H]2CCCCC[C@H]2S1**

conformer  shape                                                                                                                   relative energy (kcal/mol)
1          C1-C2-C3-O4 64°; C2-C3-O4-C5 -105°; C3-O4-C5-O6 -1°; O4-C5-N7-C8 180°; C5-N7-C8-N9 2°; hydrogen bond N9-H···O6 1.95 Å   0.00
2          C1-C2-C3-O4 61°; C2-C3-O4-C5 174°; C3-O4-C5-O6 -2°; O4-C5-N7-C8 -180°; C5-N7-C8-N9 -3°; hydrogen bond N9-H···O6 1.96 Å  0.05
3          C1-C2-C3-O4 61°; C2-C3-O4-C5 171°; C3-O4-C5-O6 -1°; O4-C5-N7-C8 179°; C5-N7-C8-N9 -1°; hydrogen bond N9-H···O6 1.95 Å   0.05
4          C1-C2-C3-O4 62°; C2-C3-O4-C5 -102°; C3-O4-C5-O6 -2°; O4-C5-N7-C8 -180°; C5-N7-C8-N9 1°; hydrogen bond N9-H···O6 1.95 Å  2.06
5          C1-C2-C3-O4 177°; C2-C3-O4-C5 110°; C3-O4-C5-O6 10°; O4-C5-N7-C8 -179°; C5-N7-C8-N9 1°; hydrogen bond N9-H···O6 1.95 Å  3.51

**C[C@@]1(COC(F)F)N[C@@H]2CC[C@H](COc3ncn[nH]3)[C@@H]2S1**

conformer  shape                                                                                                                               relative energy (kcal/mol)
1          C1-C2-C3-O4 177°; C2-C3-O4-C5 -163°; C3-O4-C5-F6 62°; C11-C12-C13-O14 63°; C12-C13-O14-C15 -107°; hydrogen bond N8-H···O4 2.19 Å    0.00
2          C1-C2-C3-O4 178°; C2-C3-O4-C5 165°; C3-O4-C5-F6 65°; C11-C12-C13-O14 172°; C12-C13-O14-C15 154°; hydrogen bond N8-H···O4 2.24 Å     0.00
3          C1-C2-C3-O4 171°; C2-C3-O4-C5 166°; C3-O4-C5-F6 -175°; C11-C12-C13-O14 -175°; C12-C13-O14-C15 -76°; hydrogen bond N8-H···O4 2.19 Å  2.30
4          C1-C2-C3-O4 173°; C2-C3-O4-C5 -171°; C3-O4-C5-F6 -71°; C11-C12-C13-O14 61°; C12-C13-O14-C15 78°; hydrogen bond N8-H···O4 2.17 Å     2.91
5          C1-C2-C3-O4 -60°; C2-C3-O4-C5 -177°; C3-O4-C5-F6 -173°; C11-C12-C13-O14 64°; C12-C13-O14-C15 79°                                    3.97

**C[C@@]1(COC(F)F)N[C@@H]2CC[C@H](COc3ncn[nH]3)[C@H]2S1**

conformer  shape                                                                                                                               relative energy (kcal/mol)
1          C1-C2-C3-O4 174°; C2-C3-O4-C5 112°; C3-O4-C5-F6 76°; C11-C12-C13-O14 180°; C12-C13-O14-C15 178°; hydrogen bond N8-H···O4 2.22 Å     0.00
2          C1-C2-C3-O4 176°; C2-C3-O4-C5 179°; C3-O4-C5-F6 -58°; C11-C12-C13-O14 -61°; C12-C13-O14-C15 176°; hydrogen bond N8-H···O4 2.22 Å    0.22
3          C1-C2-C3-O4 62°; C2-C3-O4-C5 -180°; C3-O4-C5-F6 59°; C11-C12-C13-O14 -175°; C12-C13-O14-C15 -76°                                    0.38
4          C1-C2-C3-O4 175°; C2-C3-O4-C5 -172°; C3-O4-C5-F6 171°; C11-C12-C13-O14 -173°; C12-C13-O14-C15 -76°; hydrogen bond N8-H···O4 2.19 Å  0.65